## Calculated bond lengths and angles of C#C/C=C/C(=O)OCBr (isolated molecules, atoms numbered as in the SMILES, hydrogens last)

bond	length (Å)
C1#C2	1.207
C2-C3	1.420
C3=C4	1.340
C4-C5	1.473
C5=O6	1.201
C5-O7	1.363
O7-C8	1.400
C8-Br9	1.942

angle	value (degrees)
C1-C2-C3	178.5
C2-C3-C4	123.4
C3-C4-C5	119.3
C4-C5-O6	126.4
C4-C5-O7	110.1
O6-C5-O7	123.4
C5-O7-C8	115.3
O7-C8-Br9	111.3